# Conformers (computed, gas phase, atoms numbered as in the SMILES, hydrogens last, ±0.1 kcal/mol)

## C/N=C(/CCl)CCO

conformer: shape | relative energy (kcal/mol)
1: N2-C3-C4-Cl5 -122°; N2-C3-C6-C7 -138°; C3-C6-C7-O8 58°; C6-C7-O8-H18 179° | 0.00
2: N2-C3-C4-Cl5 -119°; N2-C3-C6-C7 -100°; C3-C6-C7-O8 62°; C6-C7-O8-H18 -63° | 0.22
3: N2-C3-C4-Cl5 118°; N2-C3-C6-C7 146°; C3-C6-C7-O8 -55°; C6-C7-O8-H18 -66° | 0.31
4: N2-C3-C4-Cl5 -114°; N2-C3-C6-C7 -88°; C3-C6-C7-O8 -62°; C6-C7-O8-H18 177° | 0.33
5: N2-C3-C4-Cl5 -113°; N2-C3-C6-C7 -82°; C3-C6-C7-O8 -177°; C6-C7-O8-H18 180° | 0.83

18
C/N=C(/CCl)CCO conformer 1, 0.00 kcal/mol
C -2.031 1.016 -1.151
N -1.804 0.043 -0.091
C -0.634 -0.086 0.391
C -0.483 -1.137 1.453
Cl 0.150 -0.428 2.976
C 0.593 0.704 0.004
C 1.841 -0.148 -0.109
O 1.576 -1.158 -1.075
H -1.501 0.732 -2.062
H -3.094 1.046 -1.369
H -1.709 2.019 -0.864
H -1.452 -1.569 1.670
H 0.223 -1.908 1.154
H 0.766 1.472 0.761
H 0.425 1.207 -0.945
H 2.095 -0.589 0.858
H 2.678 0.480 -0.425
H 2.360 -1.699 -1.177

18
C/N=C(/CCl)CCO conformer 2, 0.22 kcal/mol
C 1.539 -0.253 -1.670
N 1.069 -1.061 -0.550
C -0.030 -0.759 0.020
C -0.431 -1.639 1.173
Cl -1.990 -2.456 0.843
C -0.927 0.409 -0.293
C -0.717 1.544 0.708
O 0.604 2.055 0.687
H 2.565 -0.533 -1.887
H 0.938 -0.463 -2.556
H 1.498 0.818 -1.469
H -0.579 -1.069 2.088
H 0.319 -2.406 1.320
H -1.967 0.083 -0.235
H -0.744 0.778 -1.299
H -1.363 2.379 0.449
H -0.989 1.216 1.716
H 1.205 1.356 0.955

18
C/N=C(/CCl)CCO conformer 3, 0.31 kcal/mol
C -1.291 1.818 1.159
N -0.245 0.877 1.535
C 0.068 -0.054 0.725
C 1.152 -0.984 1.186
Cl 0.515 -2.658 1.321
C -0.556 -0.307 -0.627
C 0.420 -0.843 -1.663
O 1.553 -0.001 -1.824
H -2.198 1.318 0.812
H -1.540 2.422 2.025
H -0.945 2.487 0.368
H 1.980 -1.021 0.485
H 1.488 -0.683 2.170
H -1.005 0.615 -0.998
H -1.370 -1.028 -0.510
H -0.099 -0.983 -2.613
H 0.811 -1.810 -1.358
H 1.261 0.835 -2.192

18
C/N=C(/CCl)CCO conformer 4, 0.33 kcal/mol
C -1.961 0.939 0.861
N -1.547 -0.423 0.554
C -0.309 -0.661 0.377
C 0.062 -2.082 0.071
Cl 1.024 -2.767 1.424
C 0.814 0.347 0.422
C 1.044 1.002 -0.930
O 1.431 -0.015 -1.845
H -1.640 1.655 0.104
H -1.560 1.261 1.824
H -3.045 0.968 0.920
H 0.689 -2.143 -0.813
H -0.833 -2.684 -0.028
H 0.594 1.124 1.154
H 1.734 -0.149 0.729
H 1.830 1.755 -0.837
H 0.132 1.496 -1.274
H 1.540 0.378 -2.712

## C/N=C(\CCl)COC(F)(F)F

1: N2-C3-C4-Cl5 -93°; N2-C3-C6-O7 -137°; C3-C6-O7-C8 77°; C6-O7-C8-F9 -62° | 0.00
2: N2-C3-C4-Cl5 98°; N2-C3-C6-O7 128°; C3-C6-O7-C8 171°; C6-O7-C8-F9 -62° | 0.00
3: N2-C3-C4-Cl5 82°; N2-C3-C6-O7 -140°; C3-C6-O7-C8 -175°; C6-O7-C8-F9 180° | 1.48
4: N2-C3-C4-Cl5 -90°; N2-C3-C6-O7 -85°; C3-C6-O7-C8 -69°; C6-O7-C8-F9 71° | 2.88
5: N2-C3-C4-Cl5 91°; N2-C3-C6-O7 -3°; C3-C6-O7-C8 -96°; C6-O7-C8-F9 -69° | 2.94

18
C/N=C(\CCl)COC(F)(F)F conformer 1, 0.00 kcal/mol
C -1.295 -0.846 -2.128
N -0.166 -0.142 -1.543
C -0.247 0.308 -0.359
C -1.415 0.167 0.580
Cl -2.479 1.599 0.415
C 0.916 1.128 0.137
O 1.304 0.802 1.484
C 2.015 -0.325 1.626
F 1.335 -1.413 1.235
F 2.312 -0.465 2.905
F 3.150 -0.311 0.927
H -2.266 -0.539 -1.737
H -1.166 -1.916 -1.967
H -1.283 -0.673 -3.201
H -2.013 -0.710 0.363
H -1.082 0.141 1.611
H 0.626 2.175 0.199
H 1.753 1.018 -0.547

18
C/N=C(\CCl)COC(F)(F)F conformer 2, 0.00 kcal/mol
C -1.132 0.691 -2.623
N -0.460 -0.232 -1.721
C -0.331 0.069 -0.494
C -0.772 1.347 0.168
Cl -2.362 1.090 0.951
C 0.276 -0.969 0.405
O 1.355 -0.340 1.123
C 1.879 -1.080 2.108
F 0.989 -1.356 3.068
F 2.347 -2.253 1.673
F 2.876 -0.406 2.650
H -0.401 1.384 -3.040
H -1.936 1.259 -2.153
H -1.548 0.118 -3.446
H -0.887 2.158 -0.540
H -0.077 1.634 0.950
H 0.652 -1.790 -0.198
H -0.467 -1.325 1.120

18
C/N=C(\CCl)COC(F)(F)F conformer 3, 1.48 kcal/mol
C 1.571 -2.464 0.251
N 1.038 -1.379 -0.563
C 0.207 -0.576 -0.039
C -0.302 -0.630 1.380
Cl 0.873 0.125 2.496
C -0.374 0.481 -0.935
O -0.454 1.701 -0.180
C -1.062 2.712 -0.812
F -1.068 3.760 -0.012
F -2.329 2.423 -1.136
F -0.446 3.049 -1.949
H 0.796 -3.205 0.455
H 1.966 -2.105 1.202
H 2.367 -2.953 -0.301
H -1.232 -0.082 1.488
H -0.435 -1.656 1.709
H -1.380 0.193 -1.248
H 0.263 0.607 -1.805

18
C/N=C(\CCl)COC(F)(F)F conformer 4, 2.88 kcal/mol
C 0.414 -0.077 -2.625
N -0.296 -0.621 -1.484
C 0.143 -0.454 -0.304
C 1.404 0.271 0.092
Cl 2.757 -0.904 0.137
C -0.653 -1.097 0.810
O -1.759 -0.290 1.266
C -1.469 0.836 1.917
F -0.949 1.782 1.115
F -0.578 0.657 2.903
F -2.579 1.317 2.440
H 0.396 -0.822 -3.416
H -0.134 0.794 -2.986
H 1.451 0.202 -2.435
H 1.326 0.689 1.089
H 1.677 1.054 -0.605
H -0.018 -1.347 1.659
H -1.133 -1.989 0.427

## C/N=C(/CCl)CP(C)C

1: N2-C3-C4-Cl5 117°; N2-C3-C6-P7 110°; C3-C6-P7-C8 -76° | 0.00
2: N2-C3-C4-Cl5 -117°; N2-C3-C6-P7 -80°; C3-C6-P7-C8 -72° | 0.30
3: N2-C3-C4-Cl5 117°; N2-C3-C6-P7 79°; C3-C6-P7-C8 173° | 0.32
4: N2-C3-C4-Cl5 -128°; N2-C3-C6-P7 62°; C3-C6-P7-C8 179° | 1.39
5: N2-C3-C4-Cl5 -124°; N2-C3-C6-P7 -96°; C3-C6-P7-C8 -61° | 1.44

## C/N=C(/CCl)C[N+](=O)[O-]

1: N2-C3-C4-Cl5 119°; N2-C3-C6-N7 84°; C3-C6-N7-O8 68° | 0.00
2: N2-C3-C4-Cl5 -131°; N2-C3-C6-N7 90°; C3-C6-N7-O8 147° | 1.85

16
C/N=C(/CCl)C[N+](=O)[O-] conformer 1, 0.00 kcal/mol
C -1.067 0.359 1.841
N -0.405 -0.733 1.156
C -0.014 -0.625 -0.046
C 0.721 -1.785 -0.649
Cl -0.184 -2.421 -2.058
C -0.194 0.587 -0.943
N 0.908 1.561 -0.665
O 2.034 1.214 -0.988
O 0.617 2.613 -0.122
H -1.275 1.240 1.234
H -1.993 -0.023 2.265
H -0.431 0.661 2.672
H 1.697 -1.479 -1.017
H 0.807 -2.581 0.081
H -1.128 1.108 -0.775
H -0.092 0.303 -1.986

16
C/N=C(/CCl)C[N+](=O)[O-] conformer 2, 1.85 kcal/mol
C 0.408 -1.498 1.532
N 0.043 -1.475 0.124
C -0.309 -0.387 -0.424
C -0.717 -0.442 -1.868
Cl 0.108 0.836 -2.806
C -0.432 0.957 0.256
N 0.847 1.747 0.214
O 0.739 2.958 0.141
O 1.892 1.127 0.303
H 1.019 -2.376 1.712
H -0.496 -1.595 2.137
H 0.966 -0.617 1.846
H -1.784 -0.265 -1.982
H -0.448 -1.405 -2.285
H -1.179 1.587 -0.215
H -0.658 0.847 1.314

## C/N=C(\CCl)C[N+](=O)[O-]

1: N2-C3-C4-Cl5 89°; N2-C3-C6-N7 112°; C3-C6-N7-O8 0° | 0.00
2: N2-C3-C4-Cl5 -83°; N2-C3-C6-N7 129°; C3-C6-N7-O8 -92° | 2.00

16
C/N=C(\CCl)C[N+](=O)[O-] conformer 1, 0.00 kcal/mol
C -1.754 -0.215 -1.593
N -0.376 0.138 -1.305
C 0.116 -0.098 -0.158
C -0.587 -0.732 1.013
Cl -0.377 -2.510 0.931
C 1.566 0.237 0.031
N 1.755 1.386 0.980
O 0.759 1.896 1.473
O 2.904 1.730 1.189
H -2.167 -0.997 -0.955
H -1.809 -0.544 -2.627
H -2.365 0.684 -1.503
H -1.651 -0.527 1.015
H -0.160 -0.404 1.953
H 2.132 -0.588 0.460
H 2.014 0.545 -0.907

16
C/N=C(\CCl)C[N+](=O)[O-] conformer 2, 2.00 kcal/mol
C 1.031 -0.623 -2.065
N -0.225 -0.352 -1.378
C -0.184 0.159 -0.216
C 1.066 0.528 0.542
Cl 1.728 -0.920 1.357
C -1.511 0.452 0.436
N -1.561 -0.133 1.814
O -2.023 -1.253 1.931
O -1.110 0.552 2.722
H 1.546 0.306 -2.315
H 0.814 -1.149 -2.989
H 1.697 -1.235 -1.455
H 0.861 1.255 1.320
H 1.835 0.898 -0.128
H -1.659 1.521 0.566
H -2.305 -0.005 -0.142

## C/N=C(\CCl)Cc1ccc(C#N)cc1

1: N2-C3-C4-Cl5 100°; N2-C3-C6-C7 110°; C3-C6-C7-C8 -67° | 0.00
2: N2-C3-C4-Cl5 -120°; N2-C3-C6-C7 -117°; C3-C6-C7-C8 -108° | 0.13
3: N2-C3-C4-Cl5 73°; N2-C3-C6-C7 -115°; C3-C6-C7-C8 67° | 0.62
4: N2-C3-C4-Cl5 82°; N2-C3-C6-C7 -117°; C3-C6-C7-C8 -110° | 0.99